# Computed bonds broken and formed (gas phase, 298.15 K, bond dissociation enthalpies in kJ/mol, from a machine-learned potential, ±2 kJ/mol)

N#CC1=CC(F)C1 + OO -> N#CO + OC1=CC(F)C1
Broken: C-C in N#CC1=CC(F)C1 556.1, O-O in OO 209.5
Formed: C-O in N#CO 491.9, C-O in OC1=CC(F)C1 482.9
ΔH = 765.6 - 974.8 = -209.2 kJ/mol